Computed positions (bohr) and forces (hartree/bohr, ±0.00018), a distorted molecule. Atoms in the order of the SMILES, hydrogens last

**C[S@@](=O)/C=C/[C@H](O)CCO**

Energy above the relaxed shape: 0.3213 hartree

atom x y z Fx Fy Fz
C1 4.258 -2.435 3.776 0.0202 0.0103 -0.0075
S2 4.892 0.747 3.206 -0.0474 0.0532 -0.0599
O3 6.048 1.156 0.669 0.0288 -0.0110 0.0083
C4 1.667 1.531 2.136 -0.0685 -0.0200 0.1121
C5 0.833 2.227 -0.105 0.0656 -0.0129 -0.0329
C6 -1.837 2.227 -0.866 -0.0893 0.1553 0.0501
O7 -3.802 1.822 1.243 0.1396 0.3839 -0.0741
C8 -2.997 1.320 -3.313 0.1866 -0.0330 0.0409
C9 -2.126 -1.466 -2.697 -0.0335 -0.0755 -0.1271
O10 -3.768 -2.747 -0.920 -0.0916 0.3396 0.0115
H11 3.195 -2.308 5.478 -0.0191 -0.0161 0.0076
H12 3.897 -3.579 2.134 -0.0199 -0.0001 -0.0015
H13 6.138 -2.826 4.271 0.0292 -0.0230 0.0162
H14 -0.153 1.265 4.022 0.0586 0.0038 -0.0615
H15 2.646 2.697 -1.421 -0.0527 -0.0122 0.0181
H16 -2.218 4.825 -0.902 0.0126 -0.0657 -0.0008
H17 -4.180 0.432 1.435 -0.0922 -0.3806 0.0417
H18 -4.842 1.652 -3.483 -0.0703 0.0090 -0.0078
H19 -1.583 2.172 -4.802 -0.0376 -0.0223 0.0182
H20 -0.030 -2.343 -2.779 -0.0407 0.0434 0.0198
H21 -2.713 -2.359 -4.751 0.0104 0.0056 0.0403
H22 -3.248 -4.125 -1.012 0.1113 -0.3317 -0.0116